## Tautomers (calculated, gas phase, 298.15 K, from a machine-learned potential, ±1 kcal/mol)

tautomer A	tautomer B	ΔH (A to B) (kcal/mol)	ΔG (A to B) (kcal/mol)
CN(C)C1CC(Cc2ccccc2)=C(O)O1	CN(C)C1CC(Cc2ccccc2)C(=O)O1	-23.1	-22.3
COc1ccc(C(=O)C=C(O)O)cc1	COc1ccc(C(=O)CC(=O)O)cc1	-4.7	-5.4
COc1ccc(C(O)=CC(=O)O)cc1	COc1ccc(C(=O)CC(=O)O)cc1	1.5	0.9
CCC(Oc1nn[nH]n1)c1c(Cl)c2ocnc2[nH]c1=NC=C(O)O	CCC(Oc1nnn[nH]1)c1c(NCC(=O)O)nc2ncoc2c1Cl	-37.3	-36.3
CCC(Oc1nnn[nH]1)c1c(NC=C(O)O)nc2ncoc2c1Cl	CCC(Oc1nnn[nH]1)c1c(NCC(=O)O)nc2ncoc2c1Cl	-28.0	-27.1
CCC(Oc1nn[nH]n1)c1c(Cl)c2ocnc2[nH]c1=NCC(=O)O	CCC(Oc1nnn[nH]1)c1c(NCC(=O)O)nc2ncoc2c1Cl	-21.5	-20.6
CCC(Oc1nnn[nH]1)c1c(Cl)c2ocnc2[nH]c1=NCC(=O)O	CCC(Oc1nnn[nH]1)c1c(NCC(=O)O)nc2ncoc2c1Cl	-19.2	-19.0